## Bond dissociation enthalpy by substituent (computed, isolated molecules, 298.15 K, ±0.5 kcal/mol)

| substituent | molecule | product | bond dissociation enthalpy (kcal/mol) |
| --- | --- | --- | --- |
| H | methylsulfonyloxybenzene (CS(=O)(=O)Oc1ccccc1) | CS(=O)(=O)Oc1[c]cccc1 + [H] | 114.7 |
| carboxy | CS(=O)(=O)Oc1ccc(C(=O)O)cc1 | CS(=O)(=O)Oc1[c]cc(C(=O)O)cc1 + [H] | 115.0 |
| formyl | CS(=O)(=O)Oc1ccc(C=O)cc1 | CS(=O)(=O)Oc1[c]cc(C=O)cc1 + [H] | 114.7 |
| carbamoyl | CS(=O)(=O)Oc1ccc(C(N)=O)cc1 | CS(=O)(=O)Oc1[c]cc(C(N)=O)cc1 + [H] | 114.7 |
| dimethylamino | CN(C)c1ccc(OS(C)(=O)=O)cc1 | CN(C)c1c[c]c(OS(C)(=O)=O)cc1 + [H] | 114.1 |
| isopropyl | CC(C)c1ccc(OS(C)(=O)=O)cc1 | CC(C)c1c[c]c(OS(C)(=O)=O)cc1 + [H] | 114.4 |
| bromo | CS(=O)(=O)Oc1ccc(Br)cc1 | CS(=O)(=O)Oc1[c]cc(Br)cc1 + [H] | 115.7 |